**Computed conformers (isolated molecules, atoms numbered as in the SMILES, hydrogens last, machine-learned potential, ±0.004 eV)**

**C=C(/C=C\C=O)c1ccc([N+](=O)[O-])cc1**

conformer: shape | ΔE (eV)
1: C1-C2-C3-C4 48°; C3-C4-C5-O6 -171°; C1-C2-C7-C8 31°; C9-C10-N11-O12 0° | 0.000
2: C1-C2-C3-C4 157°; C3-C4-C5-O6 173°; C1-C2-C7-C8 129°; C9-C10-N11-O12 -2° | 0.033
3: C1-C2-C3-C4 47°; C3-C4-C5-O6 -170°; C1-C2-C7-C8 -43°; C9-C10-N11-O12 -179° | 0.068

**C=C(/C=C/CC#N)C(=O)O**

1: C1-C2-C3-C4 -180°; C3-C4-C5-C6 1°; C1-C2-C8-O9 179°; C2-C8-O10-H17 180° | 0.000
2: C1-C2-C3-C4 177°; C3-C4-C5-C6 119°; C1-C2-C8-O9 174°; C2-C8-O10-H17 179° | 0.062
3: C1-C2-C3-C4 -34°; C3-C4-C5-C6 -124°; C1-C2-C8-O9 -174°; C2-C8-O10-H17 -180° | 0.080
4: C1-C2-C3-C4 -30°; C3-C4-C5-C6 125°; C1-C2-C8-O9 -174°; C2-C8-O10-H17 180° | 0.090
5: C1-C2-C3-C4 -38°; C3-C4-C5-C6 -1°; C1-C2-C8-O9 4°; C2-C8-O10-H17 180° | 0.091

**C=C(/C=C\CC#N)C(=O)O**

1: C1-C2-C3-C4 -44°; C3-C4-C5-C6 100°; C1-C2-C8-O9 -173°; C2-C8-O10-H17 -179° | 0.000
2: C1-C2-C3-C4 41°; C3-C4-C5-C6 141°; C1-C2-C8-O9 172°; C2-C8-O10-H17 180° | 0.036
3: C1-C2-C3-C4 148°; C3-C4-C5-C6 -40°; C1-C2-C8-O9 161°; C2-C8-O10-H17 180° | 0.047
4: C1-C2-C3-C4 46°; C3-C4-C5-C6 138°; C1-C2-C8-O9 -5°; C2-C8-O10-H17 -180° | 0.049
5: C1-C2-C3-C4 142°; C3-C4-C5-C6 -142°; C1-C2-C8-O9 166°; C2-C8-O10-H17 177° | 0.057

**C=C(/C=C/CC#N)C(=O)OC**

1: C1-C2-C3-C4 -179°; C3-C4-C5-C6 0°; C1-C2-C8-O9 -172°; C2-C8-O10-C11 -179° | 0.000
2: C1-C2-C3-C4 177°; C3-C4-C5-C6 121°; C1-C2-C8-O9 165°; C2-C8-O10-C11 178° | 0.057
3: C1-C2-C3-C4 38°; C3-C4-C5-C6 0°; C1-C2-C8-O9 -4°; C2-C8-O10-C11 -179° | 0.070
4: C1-C2-C3-C4 34°; C3-C4-C5-C6 124°; C1-C2-C8-O9 173°; C2-C8-O10-C11 180° | 0.076
5: C1-C2-C3-C4 -30°; C3-C4-C5-C6 125°; C1-C2-C8-O9 -172°; C2-C8-O10-C11 -180° | 0.085

**C=C(/C=C\CC#N)C(=O)OC**

1: C1-C2-C3-C4 -44°; C3-C4-C5-C6 100°; C1-C2-C8-O9 -174°; C2-C8-O10-C11 -179° | 0.000
2: C1-C2-C3-C4 47°; C3-C4-C5-C6 -101°; C1-C2-C8-O9 -5°; C2-C8-O10-C11 -179° | 0.008
3: C1-C2-C3-C4 46°; C3-C4-C5-C6 138°; C1-C2-C8-O9 -5°; C2-C8-O10-C11 180° | 0.033
4: C1-C2-C3-C4 42°; C3-C4-C5-C6 141°; C1-C2-C8-O9 169°; C2-C8-O10-C11 179° | 0.033
5: C1-C2-C3-C4 -141°; C3-C4-C5-C6 -111°; C1-C2-C8-O9 23°; C2-C8-O10-C11 179° | 0.039

**C=C(/C=C\CC#N)C(C)C**

1: C1-C2-C3-C4 -50°; C3-C4-C5-C6 103°; C1-C2-C8-C9 119° | 0.000
2: C1-C2-C3-C4 -51°; C3-C4-C5-C6 -133°; C1-C2-C8-C9 115° | 0.001
3: C1-C2-C3-C4 53°; C3-C4-C5-C6 134°; C1-C2-C8-C9 119° | 0.011
4: C1-C2-C3-C4 50°; C3-C4-C5-C6 136°; C1-C2-C8-C9 -15° | 0.037